## Computed bond lengths and angles of O=C(CB(O)O)NCc1cccs1 (gas phase, atoms numbered as in the SMILES, hydrogens last)

bond: length (Å)
O1=C2: 1.230
C2-C3: 1.504
C3-B4: 1.589
B4-O5: 1.351
B4-O6: 1.362
C2-N7: 1.352
N7-C8: 1.454
C8-C9: 1.498
C9:C10: 1.368
C10:C11: 1.422
C11:C12: 1.365
C12:S13: 1.712
S13:C9: 1.721
C3-H14: 1.089
C3-H15: 1.095
O5-H16: 0.972
O6-H17: 0.960
N7-H18: 1.004
C8-H19: 1.088
C8-H20: 1.088
C10-H21: 1.080
C11-H22: 1.079
C12-H23: 1.077

angle: value (degrees)
O1-C2-C3: 122.1
O1-C2-N7: 121.1
C3-C2-N7: 116.8
C2-C3-B4: 112.9
C3-B4-O5: 122.0
C3-B4-O6: 117.4
O5-B4-O6: 120.6
C2-N7-C8: 121.0
N7-C8-C9: 113.4
C8-C9-C10: 127.1
C8-C9-S13: 121.9
C10-C9-S13: 111.0
C9-C10-C11: 113.0
C10-C11-C12: 112.0